## Acidities, calculated (isolated molecules, 298.15 K, ±0.5 kcal/mol)

### C=CCC=CCN

ion formed     atom  deprotonation enthalpy (kcal/mol)
C=CCC=CC[NH-]  N     392.9

### C=CCC=CNC(C)=O

ion formed           atom  deprotonation enthalpy (kcal/mol)
C=CCC=C[N-]C(C)=O    N     350.2
C=CCC=CNC([CH2-])=O  C     368.2